Heats of reaction (computed, isolated molecules, 298.15 K, machine-learned potential, ±3 kJ/mol)

{"reaction": "S=CCc1ccccc1 + ClCl -> S=CCc1ccccc1Cl + Cl", "type": "chlorination of the aromatic ring", "reaction_enthalpy_kj_per_mol": -125}
{"reaction": "S=CCc1ccccc1 + C -> C=S + CCc1ccccc1", "type": "exchange of groups with methane", "reaction_enthalpy_kj_per_mol": 33}
{"reaction": "S=CCc1ccccc1 + O[N+](=O)[O-] -> O=[N+]([O-])c1ccccc1CC=S + O", "type": "nitration of the aromatic ring with nitric acid", "reaction_enthalpy_kj_per_mol": -118}
{"reaction": "S=CCc1ccccc1 + ClCl -> S=CCc1ccc(Cl)cc1 + Cl", "type": "chlorination of the aromatic ring", "reaction_enthalpy_kj_per_mol": -122}
{"reaction": "S=COc1ccccc1 + O[N+](=O)[O-] -> O=[N+]([O-])c1ccccc1OC=S + O", "type": "nitration of the aromatic ring with nitric acid", "reaction_enthalpy_kj_per_mol": -103}
{"reaction": "S=COc1ccccc1 + ClCl -> S=COc1cccc(Cl)c1 + Cl", "type": "chlorination of the aromatic ring", "reaction_enthalpy_kj_per_mol": -120}
{"reaction": "S=COc1ccccc1 + O[N+](=O)[O-] -> O=[N+]([O-])c1cccc(OC=S)c1 + O", "type": "nitration of the aromatic ring with nitric acid", "reaction_enthalpy_kj_per_mol": -122}
{"reaction": "S=COc1ccccc1 + ClCl -> S=COc1ccc(Cl)cc1 + Cl", "type": "chlorination of the aromatic ring", "reaction_enthalpy_kj_per_mol": -120}